Calculated bond dissociation enthalpy by substituent (isolated molecules, 298.15 K, ±0.02 eV)

| substituent | molecule | product | bond dissociation enthalpy (eV) |
| --- | --- | --- | --- |
| mercapto | CC1CCN(S)CC1 | CC1[CH]CN(S)CC1 + [H] | 4.156 |
| vinyl | C=CN1CCC(C)CC1 | C=CN1C[CH]C(C)CC1 + [H] | 4.347 |
| H | CC1CCNCC1 | CC1[CH]CNCC1 + [H] | 4.352 |
| amino | CC1CCN(N)CC1 | CC1[CH]CN(N)CC1 + [H] | 4.353 |
| ethyl | CCN1CCC(C)CC1 | CCN1C[CH]C(C)CC1 + [H] | 4.359 |
| benzyl | CC1CCN(Cc2ccccc2)CC1 | CC1[CH]CN(Cc2ccccc2)CC1 + [H] | 4.360 |
| acetamido | CC(=O)NN1CCC(C)CC1 | CC(=O)NN1C[CH]C(C)CC1 + [H] | 4.360 |
| methyl | CC1CCN(C)CC1 | CC1[CH]CN(C)CC1 + [H] | 4.361 |
| aminomethyl | CC1CCN(CN)CC1 | CC1[CH]CN(CN)CC1 + [H] | 4.361 |
| nitro | CC1CCN([N+](=O)[O-])CC1 | CC1[CH]CN([N+](=O)[O-])CC1 + [H] | 4.365 |
| acetoxy | CC(=O)ON1CCC(C)CC1 | CC(=O)ON1C[CH]C(C)CC1 + [H] | 4.367 |
| ethynyl | C#CN1CCC(C)CC1 | C#CN1C[CH]C(C)CC1 + [H] | 4.367 |
| methoxycarbonyl | COC(=O)N1CCC(C)CC1 | COC(=O)N1C[CH]C(C)CC1 + [H] | 4.368 |
| hydroxymethyl | CC1CCN(CO)CC1 | CC1[CH]CN(CO)CC1 + [H] | 4.369 |
| carboxy | CC1CCN(C(=O)O)CC1 | CC1[CH]CN(C(=O)O)CC1 + [H] | 4.370 |
| formyl | CC1CCN(C=O)CC1 | CC1[CH]CN(C=O)CC1 + [H] | 4.372 |
| cyano | CC1CCN(C#N)CC1 | CC1[CH]CN(C#N)CC1 + [H] | 4.377 |
| trifluoromethyl | CC1CCN(C(F)(F)F)CC1 | CC1[CH]CN(C(F)(F)F)CC1 + [H] | 4.377 |
| carbamoyl | CC1CCN(C(N)=O)CC1 | CC1[CH]CN(C(N)=O)CC1 + [H] | 4.380 |
| methylsulfonyl | CC1CCN(S(C)(=O)=O)CC1 | CC1[CH]CN(S(C)(=O)=O)CC1 + [H] | 4.382 |

| substituent | molecule | product | bond dissociation enthalpy (eV) |
| --- | --- | --- | --- |
| benzyl | CS(=O)(=O)CNC(=O)OCCc1ccccc1 | CS(=O)(=O)C[N]C(=O)OCCc1ccccc1 + [H] | 4.724 |
| H | COC(=O)NCS(C)(=O)=O | COC(=O)[N]CS(C)(=O)=O + [H] | 4.762 |
| isopropyl | CC(C)COC(=O)NCS(C)(=O)=O | CC(C)COC(=O)[N]CS(C)(=O)=O + [H] | 4.766 |
| trifluoromethyl | CS(=O)(=O)CNC(=O)OCC(F)(F)F | CS(=O)(=O)C[N]C(=O)OCC(F)(F)F + [H] | 4.798 |
| acetamido | CC(=O)NCOC(=O)NCS(C)(=O)=O | CC(=O)NCOC(=O)[N]CS(C)(=O)=O + [H] | 4.798 |
| methylsulfonyl | CS(=O)(=O)CNC(=O)OCS(C)(=O)=O | CS(=O)(=O)C[N]C(=O)OCS(C)(=O)=O + [H] | 4.813 |
| aminomethyl | CS(=O)(=O)CNC(=O)OCCN | CS(=O)(=O)C[N]C(=O)OCCN + [H] | 4.814 |
| methyl | CCOC(=O)NCS(C)(=O)=O | CCOC(=O)[N]CS(C)(=O)=O + [H] | 4.815 |
| dimethylamino | CN(C)COC(=O)NCS(C)(=O)=O | CN(C)COC(=O)[N]CS(C)(=O)=O + [H] | 4.817 |
| methylthio | CSCOC(=O)NCS(C)(=O)=O | CSCOC(=O)[N]CS(C)(=O)=O + [H] | 4.824 |
| cyclopropyl | CS(=O)(=O)CNC(=O)OCC1CC1 | CS(=O)(=O)C[N]C(=O)OCC1CC1 + [H] | 4.824 |
| vinyl | C=CCOC(=O)NCS(C)(=O)=O | C=CCOC(=O)[N]CS(C)(=O)=O + [H] | 4.840 |
| mercapto | CS(=O)(=O)CNC(=O)OCS | CS(=O)(=O)C[N]C(=O)OCS + [H] | 4.841 |
| hydroxymethyl | CS(=O)(=O)CNC(=O)OCCO | CS(=O)(=O)C[N]C(=O)OCCO + [H] | 4.844 |
| ethynyl | C#CCOC(=O)NCS(C)(=O)=O | C#CCOC(=O)[N]CS(C)(=O)=O + [H] | 4.852 |
| chloro | CS(=O)(=O)CNC(=O)OCCl | CS(=O)(=O)C[N]C(=O)OCCl + [H] | 4.854 |
| fluoro | CS(=O)(=O)CNC(=O)OCF | CS(=O)(=O)C[N]C(=O)OCF + [H] | 4.879 |
| acetyl | CC(=O)COC(=O)NCS(C)(=O)=O | CC(=O)COC(=O)[N]CS(C)(=O)=O + [H] | 4.880 |
| bromo | CS(=O)(=O)CNC(=O)OCBr | CS(=O)(=O)C[N]C(=O)OCBr + [H] | 4.889 |
| nitro | CS(=O)(=O)CNC(=O)OC[N+](=O)[O-] | CS(=O)(=O)C[N]C(=O)OC[N+](=O)[O-] + [H] | 4.936 |

| substituent | molecule | product | bond dissociation enthalpy (eV) |
| --- | --- | --- | --- |
| dimethylamino | CN(C)CNS(=O)(=O)CC=O | CN(C)CNS(=O)(=O)[CH]C=O + [H] | 4.049 |
| ethynyl | C#CCNS(=O)(=O)CC=O | C#CCNS(=O)(=O)[CH]C=O + [H] | 4.121 |
| mercapto | O=CCS(=O)(=O)NCS | O=C[CH]S(=O)(=O)NCS + [H] | 4.122 |
| phenyl | O=CCS(=O)(=O)NCc1ccccc1 | O=C[CH]S(=O)(=O)NCc1ccccc1 + [H] | 4.130 |
| trifluoromethyl | O=CCS(=O)(=O)NCC(F)(F)F | O=C[CH]S(=O)(=O)NCC(F)(F)F + [H] | 4.139 |
| amino | NCNS(=O)(=O)CC=O | NCNS(=O)(=O)[CH]C=O + [H] | 4.142 |
| methoxy | COCNS(=O)(=O)CC=O | COCNS(=O)(=O)[CH]C=O + [H] | 4.144 |
| formyl | O=CCNS(=O)(=O)CC=O | O=C[CH]S(=O)(=O)NCC=O + [H] | 4.149 |
| acetamido | CC(=O)NCNS(=O)(=O)CC=O | CC(=O)NCNS(=O)(=O)[CH]C=O + [H] | 4.154 |
| tert-butyl | CC(C)(C)CNS(=O)(=O)CC=O | CC(C)(C)CNS(=O)(=O)[CH]C=O + [H] | 4.155 |
| bromo | O=CCS(=O)(=O)NCBr | O=C[CH]S(=O)(=O)NCBr + [H] | 4.162 |
| aminomethyl | NCCNS(=O)(=O)CC=O | NCCNS(=O)(=O)[CH]C=O + [H] | 4.165 |
| ethyl | CCCNS(=O)(=O)CC=O | CCCNS(=O)(=O)[CH]C=O + [H] | 4.165 |
| methylsulfonyl | CS(=O)(=O)CNS(=O)(=O)CC=O | CS(=O)(=O)CNS(=O)(=O)[CH]C=O + [H] | 4.166 |
| chloro | O=CCS(=O)(=O)NCCl | O=C[CH]S(=O)(=O)NCCl + [H] | 4.167 |
| methylthio | CSCNS(=O)(=O)CC=O | CSCNS(=O)(=O)[CH]C=O + [H] | 4.170 |
| methyl | CCNS(=O)(=O)CC=O | CCNS(=O)(=O)[CH]C=O + [H] | 4.171 |
| nitro | O=CCS(=O)(=O)NC[N+](=O)[O-] | O=C[CH]S(=O)(=O)NC[N+](=O)[O-] + [H] | 4.181 |
| H | CNS(=O)(=O)CC=O | CNS(=O)(=O)[CH]C=O + [H] | 4.186 |
| hydroxymethyl | O=CCS(=O)(=O)NCCO | O=C[CH]S(=O)(=O)NCCO + [H] | 4.217 |